Conformers of COCNC(=O)CSC (calculated, gas phase, atoms numbered as in the SMILES, hydrogens last, ±0.4 kJ/mol):

conformer	shape	relative energy (kJ/mol)
1	C1-O2-C3-N4 72°; O2-C3-N4-C5 -99°; C3-N4-C5-O6 -2°; N4-C5-C7-S8 -28°; C5-C7-S8-C9 -67°	0.00
2	C1-O2-C3-N4 -68°; O2-C3-N4-C5 99°; C3-N4-C5-O6 11°; N4-C5-C7-S8 87°; C5-C7-S8-C9 67°	4.50
3	C1-O2-C3-N4 -175°; O2-C3-N4-C5 91°; C3-N4-C5-O6 10°; N4-C5-C7-S8 -25°; C5-C7-S8-C9 -68°	8.86
4	C1-O2-C3-N4 66°; O2-C3-N4-C5 72°; C3-N4-C5-O6 -178°; N4-C5-C7-S8 81°; C5-C7-S8-C9 62°	12.59
5	C1-O2-C3-N4 -178°; O2-C3-N4-C5 73°; C3-N4-C5-O6 -172°; N4-C5-C7-S8 77°; C5-C7-S8-C9 60°	16.35